Computed enthalpies of homolysis (isolated molecules, 298.15 K, ±2 kJ/mol)

NC=C=Cc1ccc(C(F)(F)F)cc1

| bond | radicals formed | enthalpy of homolysis (kJ/mol) |
| --- | --- | --- |
| C-F | NC=C=Cc1ccc([C](F)F)cc1 + [F] (fluorine atom) | 493.3 |
| C-H | NC=C=Cc1c[c]c(C(F)(F)F)cc1 + [H] (hydrogen atom) | 476.5 |
| C-H | NC=C=Cc1[c]cc(C(F)(F)F)cc1 + [H] (hydrogen atom) | 475.1 |
| C-C | NC=C=Cc1cc[c]cc1 + F[C](F)F | 464.9 |
| C-C | [CH]=C=CN + FC(F)(F)c1cc[c]cc1 | 384.6 |
| N-H | [NH]C=C=Cc1ccc(C(F)(F)F)cc1 + [H] (hydrogen atom) | 372.7 |
| C-H | N[C]=C=Cc1ccc(C(F)(F)F)cc1 + [H] (hydrogen atom) | 349.3 |
| C-H | NC=C=[C]c1ccc(C(F)(F)F)cc1 + [H] (hydrogen atom) | 344.1 |
| C-N | [NH2] (amino radical) + [CH]=C=Cc1ccc(C(F)(F)F)cc1 | 301.6 |

O=C1CC(S)CCN1C1CC1

| bond | radicals formed | enthalpy of homolysis (kJ/mol) |
| --- | --- | --- |
| C-H | O=C1CC(S)CCN1C1[CH]C1 + [H] (hydrogen atom) | 456.6 |
| C-H | O=C1CC(S)CCN1[C]1CC1 + [H] (hydrogen atom) | 425.4 |
| C-N | O=C1CC(S)CC[N]1 + [CH]1CC1 | 422.5 |
| C-H | O=C1CC(S)[CH]CN1C1CC1 + [H] (hydrogen atom) | 410.2 |
| C-H | O=C1[CH]C(S)CCN1C1CC1 + [H] (hydrogen atom) | 388.3 |
| C-H | O=C1C[C](S)CCN1C1CC1 + [H] (hydrogen atom) | 387.2 |
| C-H | O=C1CC(S)C[CH]N1C1CC1 + [H] (hydrogen atom) | 380.7 |
| S-H | O=C1CC([S])CCN1C1CC1 + [H] (hydrogen atom) | 366.0 |
| C-S | O=C1C[CH]CCN1C1CC1 + [SH] (sulfanyl radical) | 308.2 |

C=CCC(S)=NO

| bond | radicals formed | enthalpy of homolysis (kJ/mol) |
| --- | --- | --- |
| C-H | [CH]=CCC(S)=NO + [H] (hydrogen atom) | 466.6 |
| C-H | C=[C]CC(S)=NO + [H] (hydrogen atom) | 455.9 |
| C-C | [CH]=C (vinyl radical) + [CH2]C(S)=NO | 375.6 |
| O-H | C=CCC(S)=N[O] + [H] (hydrogen atom) | 366.3 |
| C-S | C=CC[C]=NO + [SH] (sulfanyl radical) | 354.5 |
| C-H | C=C[CH]C(S)=NO + [H] (hydrogen atom) | 354.1 |
| S-H | C=CCC([S])=NO + [H] (hydrogen atom) | 351.0 |
| C-C | [CH2]C=C (allyl radical) + ON=[C]S | 349.0 |
| N-O | C=CCC(=[N])S + [OH] (hydroxyl radical) | 263.9 |

O=C(Cc1ccccc1)SCCc1ccccc1

| bond | radicals formed | enthalpy of homolysis (kJ/mol) |
| --- | --- | --- |
| C-H | O=C(Cc1[c]cccc1)SCCc1ccccc1 + [H] (hydrogen atom) | 473.2 |
| C-H | O=C(Cc1cc[c]cc1)SCCc1ccccc1 + [H] (hydrogen atom) | 472.6 |
| C-H | O=C(Cc1ccccc1)SCCc1cc[c]cc1 + [H] (hydrogen atom) | 471.7 |
| C-H | O=C(Cc1c[c]ccc1)SCCc1ccccc1 + [H] (hydrogen atom) | 471.6 |
| C-H | O=C(Cc1ccccc1)SCCc1[c]cccc1 + [H] (hydrogen atom) | 471.5 |
| C-H | O=C(Cc1ccccc1)SCCc1c[c]ccc1 + [H] (hydrogen atom) | 471.3 |
| C-C | [CH2]CSC(=O)Cc1ccccc1 + [c]1ccccc1 (phenyl radical) | 436.2 |
| C-C | [CH2]C(=O)SCCc1ccccc1 + [c]1ccccc1 (phenyl radical) | 414.5 |
| C-H | O=C(Cc1ccccc1)S[CH]Cc1ccccc1 + [H] (hydrogen atom) | 403.9 |
| C-H | O=C(Cc1ccccc1)SC[CH]c1ccccc1 + [H] (hydrogen atom) | 369.6 |
| C-H | O=C([CH]c1ccccc1)SCCc1ccccc1 + [H] (hydrogen atom) | 355.7 |
| C-S | O=C([S])Cc1ccccc1 + [CH2]Cc1ccccc1 | 338.7 |
| C-S | O=[C]Cc1ccccc1 + [S]CCc1ccccc1 | 328.8 |
| C-C | [CH2]SC(=O)Cc1ccccc1 + [CH2]c1ccccc1 (benzyl radical) | 311.5 |
| C-C | O=[C]SCCc1ccccc1 + [CH2]c1ccccc1 (benzyl radical) | 302.4 |

C=COC(=O)CO

| bond | radicals formed | enthalpy of homolysis (kJ/mol) |
| --- | --- | --- |
| C-H | [CH]=COC(=O)CO + [H] (hydrogen atom) | 478.4 |
| C-H | C=[C]OC(=O)CO + [H] (hydrogen atom) | 474.7 |
| O-H | C=COC(=O)C[O] + [H] (hydrogen atom) | 458.5 |
| C-O | [CH]=C (vinyl radical) + [O]C(=O)CO | 432.8 |
| C-C | C=CO[C]=O + [CH2]O | 379.5 |
| C-O | [CH2]C(=O)OC=C + [OH] (hydroxyl radical) | 377.6 |
| C-H | C=COC(=O)[CH]O + [H] (hydrogen atom) | 351.6 |
| C-O | C=C[O] + O=[C]CO | 323.6 |

NCC(=O)C(=O)c1cccs1

| bond | radicals formed | enthalpy of homolysis (kJ/mol) |
| --- | --- | --- |
| C-H | NCC(=O)C(=O)c1cc[c]s1 + [H] (hydrogen atom) | 489.3 |
| C-H | NCC(=O)C(=O)c1c[c]cs1 + [H] (hydrogen atom) | 484.9 |
| C-H | NCC(=O)C(=O)c1[c]ccs1 + [H] (hydrogen atom) | 483.8 |
| C-C | NCC(=O)[C]=O + [c]1cccs1 | 433.1 |
| N-H | [NH]CC(=O)C(=O)c1cccs1 + [H] (hydrogen atom) | 421.3 |
| C-N | [NH2] (amino radical) + [CH2]C(=O)C(=O)c1cccs1 | 330.7 |
| C-C | [CH2]N + O=[C]C(=O)c1cccs1 | 320.9 |
| C-C | NC[C]=O + O=[C]c1cccs1 | 303.7 |
| C-H | N[CH]C(=O)C(=O)c1cccs1 + [H] (hydrogen atom) | 297.6 |